Calculated proton affinities (isolated molecules, 298.15 K, ±0.02 eV):

COC(=O)C(C)CC(F)(F)F:

ion formed,atom,proton affinity (eV)
COC(=[OH+])C(C)CC(F)(F)F,O,8.483
C[OH+]C(=O)C(C)CC(F)(F)F,O,7.738

COC(=O)C(C)CC(N)=O:

ion formed,atom,proton affinity (eV)
COC(=O)C(C)CC(N)=[OH+],O,9.699

COC(=O)C(C)CCO:

ion formed,atom,proton affinity (eV)
COC(=[OH+])C(C)CCO,O,9.365

COC(=O)C(C)CCc1ccccc1:

ion formed,atom,proton affinity (eV)
COC(=[OH+])C(C)CCc1ccccc1,O,9.083
C[OH+]C(=O)C(C)CCc1ccccc1,O,8.434